Calculated enthalpies of homolysis of CC1Cc2cnoc2C1 (isolated molecules, 298.15 K, ±2 kJ/mol)

bond: radicals formed, enthalpy of homolysis (kJ/mol)
- C-C: [CH3] + [CH]1Cc2cnoc2C1, 365
- C-H: [CH2]C1Cc2cnoc2C1 + [H], 426
- C-H: C[C]1Cc2cnoc2C1 + [H], 398
- C-H: CC1[CH]c2cnoc2C1 + [H], 379
- C-H: CC1Cc2[c]noc2C1 + [H], 485
- C-H: CC1[CH]c2oncc2C1 + [H], 361